Conformers, calculated (gas phase, atoms numbered as in the SMILES, hydrogens last, from a machine-learned potential, ±0.4 kJ/mol)

C#C[C@]12CS[C@H](SC)N(C(F)(F)F)[C@]1(C=O)CCO[C@@H](Cl)[C@@H]2NC

conformer: shape | ΔE (kJ/mol)
- 1: S5-C6-S7-C8 74°; C6-N9-C10-F11 -15°; N9-C14-C15-O16 163°; C20-C22-N23-C24 120° | 0.0
- 2: S5-C6-S7-C8 72°; C6-N9-C10-F11 109°; N9-C14-C15-O16 158°; C20-C22-N23-C24 96° | 9.4
- 3: S5-C6-S7-C8 71°; C6-N9-C10-F11 106°; N9-C14-C15-O16 -48°; C20-C22-N23-C24 94° | 10.3
- 4: S5-C6-S7-C8 78°; C6-N9-C10-F11 -20°; N9-C14-C15-O16 163°; C20-C22-N23-C24 -51° | 15.5
- 5: S5-C6-S7-C8 73°; C6-N9-C10-F11 -12°; N9-C14-C15-O16 -48°; C20-C22-N23-C24 110° | 16.3

C#C[C@]12CS[C@H](SC)N(C(F)(F)F)[C@@]1(C=O)CCO[C@H](Cl)[C@H]2NC

- 1: S5-C6-S7-C8 71°; C6-N9-C10-F11 -178°; N9-C14-C15-O16 149°; C20-C22-N23-C24 73° | 0.0
- 2: S5-C6-S7-C8 73°; C6-N9-C10-F11 -94°; N9-C14-C15-O16 145°; C20-C22-N23-C24 -70° | 7.2
- 3: S5-C6-S7-C8 160°; C6-N9-C10-F11 -34°; N9-C14-C15-O16 -145°; C20-C22-N23-C24 -127°; C2 on C3 axial; C22 on C3 equatorial; S7 on C6 equatorial; C10 on N9 axial; C15 on C14 equatorial; C17 on C14 axial | 10.6
- 4: S5-C6-S7-C8 -34°; C6-N9-C10-F11 -35°; N9-C14-C15-O16 -145°; C20-C22-N23-C24 -127°; C2 on C3 axial; C22 on C3 equatorial; S7 on C6 equatorial; C10 on N9 axial; C15 on C14 equatorial; C17 on C14 axial | 16.4
- 5: S5-C6-S7-C8 160°; C6-N9-C10-F11 -158°; N9-C14-C15-O16 -144°; C20-C22-N23-C24 72°; C2 on C3 axial; C22 on C3 equatorial; S7 on C6 equatorial; C10 on N9 axial; C15 on C14 equatorial; C17 on C14 axial | 20.6

CC(=O)c1nnn([C@](C(F)F)([C@H](O)c2nnsn2)S(N)(=O)=O)n1

- 1: C1-C2-C4-N5 -180°; N6-N7-C8-C9 -105°; N7-C8-C9-F10 -59°; N7-C8-C12-O13 -48°; C8-C12-O13-H29 -69°; hydrogen bond O13-H···O22 2.09 Å; hydrogen bond N20-H···N6 2.18 Å | 0.0
- 2: C1-C2-C4-N5 -173°; N6-N7-C8-C9 -96°; N7-C8-C9-F10 -180°; N7-C8-C12-O13 64°; C8-C12-O13-H29 -65°; hydrogen bond O13-H···N23 2.07 Å; hydrogen bond N20-H···N6 2.30 Å | 11.5
- 3: C1-C2-C4-N5 175°; N6-N7-C8-C9 171°; N7-C8-C9-F10 -52°; N7-C8-C12-O13 -157°; C8-C12-O13-H29 -76°; hydrogen bond N20-H···O13 2.30 Å | 14.4
- 4: C1-C2-C4-N5 175°; N6-N7-C8-C9 -104°; N7-C8-C9-F10 39°; N7-C8-C12-O13 -61°; C8-C12-O13-H29 -148°; hydrogen bond O13-H···N18 2.07 Å; hydrogen bond N20-H···N6 2.27 Å | 16.0
- 5: C1-C2-C4-N5 -179°; N6-N7-C8-C9 -107°; N7-C8-C9-F10 -167°; N7-C8-C12-O13 69°; C8-C12-O13-H29 -54°; hydrogen bond O13-H···N23 2.06 Å | 24.5

CC(=O)c1nnn([C@](C(F)F)([C@@H](O)c2nnsn2)S(N)(=O)=O)n1

- 1: C1-C2-C4-N5 3°; N6-N7-C8-C9 -24°; N7-C8-C9-F10 -61°; N7-C8-C12-O13 -63°; C8-C12-O13-H29 63°; hydrogen bond O13-H···N23 2.03 Å | 0.0
- 2: C1-C2-C4-N5 2°; N6-N7-C8-C9 160°; N7-C8-C9-F10 -62°; N7-C8-C12-O13 -67°; C8-C12-O13-H29 59°; hydrogen bond O13-H···N6 2.05 Å | 1.8
- 3: C1-C2-C4-N5 178°; N6-N7-C8-C9 -118°; N7-C8-C9-F10 40°; N7-C8-C12-O13 169°; C8-C12-O13-H29 70°; hydrogen bond O13-H···O22 2.06 Å | 7.1
- 4: C1-C2-C4-N5 6°; N6-N7-C8-C9 -173°; N7-C8-C9-F10 -65°; N7-C8-C12-O13 59°; C8-C12-O13-H29 62°; hydrogen bond N20-H···N18 2.29 Å | 7.6
- 5: C1-C2-C4-N5 -2°; N6-N7-C8-C9 154°; N7-C8-C9-F10 -65°; N7-C8-C12-O13 -63°; C8-C12-O13-H29 61°; hydrogen bond O13-H···N6 2.05 Å | 8.5

C#CC/N=C/C(=C)C

- 1: C2-C3-N4-C5 -119°; N4-C5-C6-C7 -180° | 0.0
- 2: C2-C3-N4-C5 179°; N4-C5-C6-C7 -180° | 7.6
- 3: C2-C3-N4-C5 -118°; N4-C5-C6-C7 -4° | 15.9
- 4: C2-C3-N4-C5 -179°; N4-C5-C6-C7 -1° | 24.3

C#CC/N=C\C(=C)C

- 1: C2-C3-N4-C5 -100°; N4-C5-C6-C7 48° | 0.0
- 2: C2-C3-N4-C5 -83°; N4-C5-C6-C7 176° | 3.7
- 3: C2-C3-N4-C5 -87°; N4-C5-C6-C7 180° | 3.7
- 4: C2-C3-N4-C5 -143°; N4-C5-C6-C7 -49° | 4.4
- 5: C2-C3-N4-C5 -93°; N4-C5-C6-C7 -82° | 6.7